Calculated enthalpies of isomers (isolated molecules, 298.15 K)

C8H14S (±0.19 kcal/mol)

isomer	ΔH relative to the lowest isomer listed (kcal/mol)
C1CS[C@@H]2CCC[C@H]2C1	0.0
C1CS[C@@H]2CCC[C@@H]2C1	0.6

C15H18N6 (±0.9 kcal/mol)

isomer	ΔH relative to the lowest isomer listed (kcal/mol)
CN(c1nc2n[nH]nc2c2cccnc12)C1CCCCC1	0.0
C[C@@](Nc1ccccc1)(c1nc[nH]c1C#N)N1CCNC1	8.8

C5H7NO2S (±0.19 kcal/mol)

isomer	ΔH relative to the lowest isomer listed (kcal/mol)
CC(=O)/C=N/C(=O)CS	0.0
CC(=O)/C=N\C(=O)CS	1.7